**Loss of carbon dioxide by substituent, calculated (gas phase, 298.15 K, ±0.03 eV)**

substituent: molecule; product; reaction enthalpy (eV)
- cyano: CS(=O)(=O)C(CC#N)C(=O)O; CS(=O)(=O)CCC#N + O=C=O; -0.464
- methylsulfonyl: CS(=O)(=O)CC(C(=O)O)S(C)(=O)=O; CS(=O)(=O)CCS(C)(=O)=O + O=C=O; -0.453
- cyanomethyl: CS(=O)(=O)C(CCC#N)C(=O)O; CS(=O)(=O)CCCC#N + O=C=O; -0.431
- methoxycarbonyl: COC(=O)CC(C(=O)O)S(C)(=O)=O; COC(=O)CCS(C)(=O)=O + O=C=O; -0.402
- 4-methylphenyl: Cc1ccc(CC(C(=O)O)S(C)(=O)=O)cc1; Cc1ccc(CCS(C)(=O)=O)cc1 + O=C=O; -0.399
- H: CC(C(=O)O)S(C)(=O)=O; CCS(C)(=O)=O + O=C=O; -0.394